Calculated conformers (isolated molecules, atoms numbered as in the SMILES, hydrogens last, from a machine-learned potential, ±0.4 kJ/mol)

**C=C/C=C(/F)C(C)=O**

conformer,shape,energy above the lowest (kJ/mol)
1,C1-C2-C3-C4 -180°; C3-C4-C6-C7 -180°,0.0
2,C1-C2-C3-C4 180°; C3-C4-C6-C7 1°,16.0
3,C1-C2-C3-C4 -23°; C3-C4-C6-C7 -162°,22.6
4,C1-C2-C3-C4 -49°; C3-C4-C6-C7 -26°,32.4

**C=C/C=C(/F)C=O**

conformer,shape,energy above the lowest (kJ/mol)
1,C1-C2-C3-C4 -180°; C3-C4-C6-O7 -1°,0.0
2,C1-C2-C3-C4 180°; C3-C4-C6-O7 -179°,3.5
3,C1-C2-C3-C4 -46°; C3-C4-C6-O7 176°,14.9
4,C1-C2-C3-C4 10°; C3-C4-C6-O7 -8°,21.3